Distorted molecules: computed positions (Å) and forces (meV/Å, ±9); atoms in the order of the SMILES, hydrogens last

**CC(=O)O/C=C/C=C\C=C\[N+](=O)[O-]**

Energy above the relaxed shape: 1343 meV

atom x y z Fx Fy Fz
C1 -2.605 1.373 -3.850 20 39 19
C2 -2.010 0.131 -3.272 -31 -232 -116
O3 -2.069 -0.973 -3.733 -30 102 -19
O4 -1.363 0.423 -2.100 411 150 723
C5 -0.762 -0.622 -1.448 -2838 -2380 -5435
C6 -0.117 -0.602 -0.380 1480 9721 5583
C7 0.527 -1.491 0.398 1250 -3950 774
C8 1.218 -1.407 1.556 -79 365 11
C9 1.432 -0.187 2.295 6 50 8
C10 2.120 -0.151 3.440 -5 -34 -16
N11 2.309 1.099 4.146 -33 50 -26
O12 1.828 2.125 3.684 18 -36 10
O13 2.956 1.034 5.185 15 -7 19
H14 -3.295 1.815 -3.134 1 1 1
H15 -1.817 2.099 -4.041 -7 -4 6
H16 -3.121 1.129 -4.771 2 -10 6
H17 -0.863 -1.587 -1.923 -337 -11 -562
H18 -0.070 0.607 0.090 -127 -3208 -1263
H19 0.435 -2.466 -0.065 347 -623 378
H20 1.642 -2.313 1.969 -44 19 -72
H21 1.034 0.749 1.930 -27 7 -33
H22 2.583 -0.983 3.944 4 -5 2

**O=C1C[C@H](CO)N1**

Energy above the relaxed shape: 2097 meV

atom x y z Fx Fy Fz
O1 2.705 -0.627 -1.090 -3064 220 1076
C2 1.570 -0.499 -0.611 2071 1126 957
C3 0.165 -0.936 -0.896 -1283 -3919 1155
C4 -0.281 -0.323 0.626 6846 -1020 -6933
C5 -1.214 0.648 0.563 -6670 6825 47
O6 -1.135 1.743 -0.537 -2626 -3394 1920
N7 1.134 0.218 0.565 1540 -353 1865
H8 0.066 -2.161 -0.880 450 2944 2
H9 -0.336 -0.646 -1.817 47 513 317
H10 -0.419 -1.099 1.228 -698 -2961 2847
H11 -2.271 0.320 0.356 1150 -224 397
H12 -1.283 1.182 1.577 112 -341 -1323
H13 -0.273 2.016 -0.480 3406 1257 60
H14 1.725 0.455 1.452 -1280 -675 -2387

**COc1ccc(-c2ccc(F)cc2)o1**

Energy above the relaxed shape: 2606 meV

atom x y z Fx Fy Fz
C1 3.740 -0.786 2.442 -708 178 -449
O2 2.383 -1.080 2.137 -1029 2066 -2482
C3 1.787 -0.162 0.973 2101 -13258 13858
C4 2.374 0.696 0.401 4530 8720 -6451
C5 1.282 1.067 -0.452 -1057 1062 -1503
C6 0.233 0.261 -0.140 -1762 575 -1364
C7 -1.127 0.134 -0.633 -123 82 -141
C8 -1.996 -0.823 -0.102 43 33 -12
C9 -3.296 -0.943 -0.579 -20 -6 16
C10 -3.716 -0.098 -1.588 2 -16 10
F11 -4.972 -0.208 -2.052 30 1 13
C12 -2.882 0.861 -2.138 12 12 1
C13 -1.588 0.972 -1.654 -12 6 -19
O14 0.607 -0.601 0.868 -2233 794 -1771
H15 4.026 -1.465 3.236 64 -42 64
H16 4.370 -0.947 1.567 190 -11 16
H17 3.839 0.246 2.780 156 43 80
H18 3.359 1.119 0.434 -87 -224 178
H19 1.288 1.840 -1.201 -100 0 -48
H20 -1.652 -1.474 0.686 -6 -22 16
H21 -3.978 -1.677 -0.176 18 12 -9
H22 -3.248 1.503 -2.925 0 0 -1
H23 -0.929 1.717 -2.077 -9 -3 3